**Acidities (calculated, isolated molecules, 298.15 K, machine-learned potential, ±0.5 kcal/mol)**

COCC(=O)OCCc1ccccc1:

{"ion_formed": "CO[CH-]C(=O)OCCc1ccccc1", "atom": "C", "deprotonation_enthalpy_kcal_per_mol": 366.9}

COCC(=O)OCF:

{"ion_formed": "CO[CH-]C(=O)OCF", "atom": "C", "deprotonation_enthalpy_kcal_per_mol": 361.3}

COCC(=O)OCNC(C)=O:

{"ion_formed": "COCC(=O)OC[N-]C(C)=O", "atom": "N", "deprotonation_enthalpy_kcal_per_mol": 351.6}
{"ion_formed": "CO[CH-]C(=O)OCNC(C)=O", "atom": "C", "deprotonation_enthalpy_kcal_per_mol": 359.9}
{"ion_formed": "[CH2-]C(=O)NCOC(=O)COC", "atom": "C", "deprotonation_enthalpy_kcal_per_mol": 366.9}

COCC(=O)OCS(C)(=O)=O:

{"ion_formed": "CO[CH-]C(=O)OCS(C)(=O)=O", "atom": "C", "deprotonation_enthalpy_kcal_per_mol": 351.2}
{"ion_formed": "[CH2-]S(=O)(=O)COC(=O)COC", "atom": "C", "deprotonation_enthalpy_kcal_per_mol": 357.6}
{"ion_formed": "COCC(=O)O[CH-]S(C)(=O)=O", "atom": "C", "deprotonation_enthalpy_kcal_per_mol": 360.4}